# Tautomers (calculated, gas phase, 298.15 K, machine-learned potential, ±1.5 kJ/mol)

tautomer A: tautomer B, ΔH (A to B) (kJ/mol), ΔG (A to B) (kJ/mol)
OC1=C(C2CCC2)CCC1: O=C1CCCC1C1CCC1, -50, -49
OC1=CCCC1C1CCC1: O=C1CCCC1C1CCC1, -49, -49
OC1=C(CCl)CCC1: O=C1CCCC1CCl, -45, -43
OC1=CCCC1CCl: O=C1CCCC1CCl, -47, -48
OC1=C(CF)CCC1: O=C1CCCC1CF, -41, -41
OC1=CCCC1CF: O=C1CCCC1CF, -49, -48
OC1=CCCC1Cc1ccccc1: O=C1CCCC1Cc1ccccc1, -49, -50
OC1=C(Cc2ccccc2)CCC1: O=C1CCCC1Cc1ccccc1, -43, -42
OC1=C(Cl)CCC1: O=C1CCCC1Cl, -31, -30
OC1=CCCC1Cl: O=C1CCCC1Cl, -34, -35
OC1=CCCC1F: O=C1CCCC1F, -28, -29
OC1=C(F)CCC1: O=C1CCCC1F, -39, -39